Enthalpies of isomers, computed (isolated molecules, 298.15 K):

**C8H12N2O3 (±0.2 kcal/mol)**

{"isomer": "C=C[C@H](N/C=C\\NC(C)=O)C(=O)O", "enthalpy_above_the_lowest_of_these_kcal_per_mol": 0.0}
{"isomer": "C=C[C@H](N/C=C/NC(C)=O)C(=O)O", "enthalpy_above_the_lowest_of_these_kcal_per_mol": 3.6}

**C16H25N3O2 (±0.9 kcal/mol)**

{"isomer": "C[C@H](O[C@@H]1CCCC[C@@H]1C(=O)Nc1cccnc1)N(C)C", "enthalpy_above_the_lowest_of_these_kcal_per_mol": 0.0}
{"isomer": "Cc1nc(C(=O)[C@H]2CN[C@@H]3NCCC[C@@H]32)oc1C(C)(C)C", "enthalpy_above_the_lowest_of_these_kcal_per_mol": 8.3}
{"isomer": "CC(=O)NC1(O[C@H]2CCc3n[nH]cc32)CCCCCCC1", "enthalpy_above_the_lowest_of_these_kcal_per_mol": 16.3}
{"isomer": "CO[C@H]1CCCC[C@@H]1C[C@@H](Cc1ccnnc1)NC(C)=O", "enthalpy_above_the_lowest_of_these_kcal_per_mol": 16.6}
{"isomer": "OCCN1CCCC[C@H]2[C@@H](/N=C/c3ccon3)CCC[C@H]21", "enthalpy_above_the_lowest_of_these_kcal_per_mol": 56.0}
{"isomer": "C#CN1CCC[C@H]1C#CCO[C@@]1(OC)NC[C@H](C)C[C@H]1N", "enthalpy_above_the_lowest_of_these_kcal_per_mol": 103.0}

**C8H11NO2S2 (±0.6 kcal/mol)**

{"isomer": "Cc1cccc(S(=O)(=O)NCS)c1", "enthalpy_above_the_lowest_of_these_kcal_per_mol": 0.0}
{"isomer": "CCNS(=O)(=O)c1cccc(S)c1", "enthalpy_above_the_lowest_of_these_kcal_per_mol": 0.3}
{"isomer": "CNS(=O)(=O)c1cccc(SC)c1", "enthalpy_above_the_lowest_of_these_kcal_per_mol": 2.7}
{"isomer": "CS(=O)(=O)CNc1cccc(S)c1", "enthalpy_above_the_lowest_of_these_kcal_per_mol": 2.8}
{"isomer": "CS(=O)(=O)c1cccc(NCS)c1", "enthalpy_above_the_lowest_of_these_kcal_per_mol": 3.5}
{"isomer": "CS(=O)(=O)CSCc1ccncc1", "enthalpy_above_the_lowest_of_these_kcal_per_mol": 3.5}